Calculated positions (Å), displacements from the relaxed shape (Å), forces (eV/Å, ±0.009) and work on the way back, half of force times distance (eV), distorted molecules. Atoms in the order of the SMILES, hydrogens last

C=CO[C@@H](C=C)/C=C/Cl

18
positions, displacements, forces, work
C -1.436 -1.530 1.336 0.083 0.035 0.074 -28.219 -6.047 -13.580 1.779
C -0.472 -1.272 1.737 -0.142 -0.125 0.047 20.228 11.788 0.573 2.159
O 0.514 0.003 0.991 0.028 0.209 -0.160 3.614 -9.534 15.116 2.155
C -0.050 0.588 0.142 -0.096 0.139 0.171 -4.686 -1.790 -9.665 0.726
C 0.722 1.599 -0.216 -0.121 -0.113 -0.029 1.344 12.005 -5.776 0.676
C 1.606 2.244 0.454 -0.212 0.139 -0.174 6.930 -1.800 6.506 1.426
C 0.337 -0.258 -1.115 0.094 0.175 0.115 -2.987 -2.621 -5.054 0.660
C -0.663 -0.522 -1.982 0.057 0.138 0.132 0.853 -0.489 -0.279 0.028
Cl -0.547 -1.492 -3.428 -0.059 0.124 0.100 0.791 -0.477 -0.388 0.072
H -2.093 -2.303 1.674 -0.064 0.014 -0.168 0.089 -0.550 0.938 0.085
H -2.246 -1.163 0.367 -0.250 0.047 0.004 3.210 -0.306 2.490 0.403
H 0.051 -1.492 2.433 -0.072 0.058 -0.152 6.636 -2.688 8.235 0.943
H -1.100 0.616 0.186 -0.086 -0.091 0.115 -1.778 0.901 -0.250 -0.021
H 0.592 2.412 -1.131 0.016 0.109 -0.076 -1.014 -2.809 1.397 0.214
H 2.158 1.459 1.444 0.064 -0.061 -0.048 -1.904 2.555 -2.359 0.082
H 2.395 3.058 0.378 0.042 0.034 -0.061 -1.868 -0.889 -1.001 0.024
H 1.171 -0.893 -1.568 -0.062 -0.040 -0.205 0.139 1.541 2.037 0.244
H -1.682 -0.309 -2.043 0.039 -0.046 -0.024 -1.375 1.211 1.058 0.067

Sum of the work: 11.724 eV. Energy above the relaxed shape: 11.775 eV

N#CCC(=O)/C=C\[C@@H](O)CCl

19
positions, displacements, forces, work
N 0.965 3.989 1.515 0.012 -0.005 -0.015 -0.440 -0.638 -1.315 -0.009
C 0.626 3.473 0.520 -0.016 -0.005 -0.024 0.444 0.563 1.362 0.021
C 0.196 2.758 -0.689 -0.049 -0.029 -0.010 2.174 1.080 0.411 0.071
C -0.040 1.303 -0.441 0.034 -0.003 0.016 -1.694 -0.436 -0.712 0.034
O -1.028 0.843 -1.001 0.012 0.019 0.008 0.441 -0.406 0.330 0.000
C 0.875 0.520 0.396 0.015 -0.019 0.008 0.194 1.971 -0.249 0.018
C 0.912 -0.791 0.407 0.025 0.010 -0.037 -0.315 -1.861 0.524 0.023
C 0.025 -1.788 -0.251 0.037 -0.024 0.017 -1.949 1.616 -2.000 0.072
O 0.694 -2.994 -0.324 -0.002 -0.008 -0.004 -0.337 -1.389 -0.226 -0.006
C -1.342 -1.908 0.498 -0.028 -0.001 -0.011 1.532 -0.501 1.224 0.028
Cl -2.363 -3.119 -0.273 -0.012 0.010 0.011 -0.115 -0.340 -0.215 0.002
H -0.644 3.285 -1.092 -0.015 0.024 0.024 -0.640 -0.194 -0.353 0.002
H 1.048 2.854 -1.400 -0.018 0.002 -0.004 -0.553 -0.087 0.238 -0.004
H 1.597 1.101 0.963 0.016 -0.002 0.001 -0.046 -0.222 0.004 0.000
H 1.617 -1.285 1.038 -0.013 -0.006 -0.032 0.657 -0.115 0.371 0.010
H -0.235 -1.380 -1.296 0.015 0.020 -0.026 0.290 -0.646 1.249 0.021
H 0.060 -3.663 -0.681 -0.037 -0.014 -0.001 0.758 0.796 0.424 0.020
H -1.898 -0.991 0.500 -0.036 -0.019 -0.014 0.023 0.422 -0.005 0.004
H -1.120 -2.260 1.548 0.005 -0.002 0.029 -0.424 0.387 -1.065 0.017

Sum of the work: 0.324 eV. Energy above the relaxed shape: 0.328 eV

C=C[C@@H](S/C=C/C(C)C)[C@H]1CO1

28
positions, displacements, forces, work
C 0.541 0.595 3.183 -0.031 -0.074 0.055 6.226 7.392 -1.624 0.415
C -0.447 -0.110 2.994 0.024 0.038 -0.012 -6.667 -6.008 0.384 0.196
C -1.667 0.035 2.149 -0.003 -0.026 0.035 -0.325 1.617 -1.500 0.047
S -1.543 1.353 0.834 -0.039 -0.023 -0.040 0.086 -0.240 0.471 0.008
C -0.283 0.686 -0.180 -0.017 -0.005 -0.012 -0.749 0.425 -0.592 -0.009
C -0.287 0.837 -1.501 0.021 0.014 -0.005 -1.059 -0.288 -0.513 0.012
C 0.746 0.379 -2.454 -0.030 -0.028 -0.005 1.998 1.492 1.303 0.054
C 1.935 -0.337 -1.765 0.005 -0.012 0.015 0.367 -0.425 -1.318 0.006
C 1.210 1.643 -3.226 -0.073 0.016 -0.008 2.320 -3.013 -0.030 0.109
C -2.095 -1.230 1.440 0.026 -0.019 0.005 -1.766 1.588 0.856 0.036
C -1.209 -2.237 1.049 -0.015 0.041 -0.027 1.673 -1.868 0.488 0.057
O -2.106 -2.424 2.204 -0.038 -0.012 -0.002 0.928 -0.221 -0.177 0.016
H 1.412 0.438 3.762 0.045 -0.005 -0.062 0.268 -0.747 0.932 0.021
H 0.725 1.603 2.566 0.078 0.022 0.016 -0.820 -2.151 1.170 0.046
H -0.633 -1.055 3.572 -0.110 -0.002 -0.030 0.723 0.725 -0.291 0.036
H -2.539 0.449 2.689 -0.043 0.037 -0.045 0.475 -0.455 0.212 0.023
H 0.525 0.189 0.272 -0.044 -0.035 -0.064 0.838 -0.454 0.802 0.036
H -1.141 1.277 -2.018 0.036 -0.021 -0.075 -0.023 0.162 0.428 0.018
H 0.349 -0.263 -3.161 0.032 0.009 0.015 -1.137 -1.403 -1.346 0.035
H 2.668 -0.675 -2.601 0.004 -0.046 -0.075 -0.956 0.695 1.604 0.078
H 1.622 -1.265 -1.218 0.031 -0.046 0.038 0.213 0.924 -0.398 0.026
H 2.388 0.394 -1.073 -0.046 0.073 -0.012 0.192 -0.621 -0.292 0.025
H 0.458 2.126 -3.718 -0.007 -0.023 -0.004 -2.079 1.263 -1.132 0.005
H 1.994 1.380 -3.951 -0.015 0.047 0.024 -0.420 -0.264 -0.206 0.006
H 1.747 2.280 -2.607 -0.017 -0.048 -0.072 0.498 1.452 1.555 0.095
H -3.018 -1.148 0.888 0.007 -0.048 0.042 -0.041 0.454 -0.260 0.016
H -0.135 -2.202 1.286 0.011 -0.031 -0.041 -0.600 0.161 0.080 0.007
H -1.451 -2.901 0.252 -0.027 0.025 0.011 -0.164 -0.194 -0.605 0.004

Sum of the work: 1.426 eV. Energy above the relaxed shape: 1.417 eV

CCC[C@@H](O)[C@@H](O)S

20
positions, displacements, forces, work
C -2.737 -0.849 0.218 0.000 0.000 0.000 0.002 -0.024 -0.134 0.000
C -1.461 -0.165 -0.250 0.000 0.000 0.000 0.019 0.063 -2.293 0.000
C -0.223 -0.896 0.253 0.000 0.000 0.000 -0.013 -0.018 -0.121 0.000
C 1.095 -0.343 -0.264 0.000 0.000 0.000 0.018 -0.005 -0.040 0.000
O 1.114 -0.520 -1.666 0.000 0.000 0.000 0.016 0.000 0.008 0.000
C 1.289 1.130 0.081 0.000 0.000 0.000 0.003 0.020 -0.002 0.000
O 1.167 1.262 1.473 0.000 0.000 0.000 -0.001 0.012 0.011 0.000
S 2.882 1.761 -0.541 0.000 0.000 0.000 -0.008 -0.009 -0.005 0.000
H -2.783 -0.884 1.306 0.000 0.000 0.000 0.020 0.012 0.027 0.000
H -2.784 -1.875 -0.149 0.000 0.000 0.000 -0.002 0.019 0.007 0.000
H -3.623 -0.326 -0.138 0.000 0.000 0.000 0.002 -0.001 0.004 0.000
H -1.455 0.865 0.113 0.000 0.000 0.000 0.005 0.003 -0.091 0.000
H -1.435 -0.117 -1.447 0.003 0.004 -0.108 -0.043 -0.088 2.602 0.141
H -0.200 -0.881 1.343 0.000 0.000 0.000 -0.019 0.016 -0.002 0.000
H -0.270 -1.942 -0.061 0.000 0.000 0.000 0.000 0.017 0.018 0.000
H 1.916 -0.897 0.208 0.000 0.000 0.000 -0.005 0.001 0.005 0.000
H 1.918 -0.110 -2.000 0.000 0.000 0.000 0.004 -0.003 0.009 0.000
H 0.549 1.728 -0.457 0.000 0.000 0.000 0.000 -0.001 0.001 0.000
H 1.411 2.159 1.712 0.000 0.000 0.000 -0.004 -0.018 -0.008 0.000
H 3.632 0.900 0.160 0.000 0.000 0.000 0.006 0.003 0.004 0.000

Sum of the work: 0.141 eV. Energy above the relaxed shape: 0.156 eV

COC/C=C/[C@@H]1C[C@H]1c1ccc(F)cc1

30
positions, displacements, forces, work
C 3.096 2.324 1.957 -0.006 -0.046 -0.020 0.694 1.386 -2.418 0.010
O 2.768 1.824 3.151 -0.018 -0.012 -0.092 -0.223 -0.613 3.258 0.144
C 2.553 0.417 3.187 0.054 -0.033 0.002 -1.262 1.486 -1.933 0.061
C 1.245 0.098 2.532 0.037 -0.053 0.042 -2.893 2.430 2.160 0.073
C 1.133 -0.658 1.479 0.016 -0.040 0.076 -3.268 0.022 -2.762 0.132
C -0.231 -0.861 0.593 -0.098 0.082 -0.108 5.923 -3.855 1.660 0.538
C -0.375 -2.471 0.092 -0.074 -0.162 0.015 2.626 7.619 -1.463 0.725
C -0.086 -1.090 -0.832 0.023 0.023 -0.029 -5.275 -1.447 1.335 0.097
C -1.256 -0.552 -1.704 -0.027 0.030 -0.077 4.686 2.114 3.482 0.166
C -1.327 0.943 -1.820 0.082 0.146 -0.061 -8.398 -8.429 -6.033 0.776
C -2.410 1.346 -2.595 0.020 0.029 -0.051 1.025 -1.811 1.500 0.054
C -3.291 0.344 -3.116 -0.018 -0.091 0.081 -3.649 18.876 -3.315 0.960
F -4.387 0.900 -3.976 -0.121 -0.028 -0.020 2.523 -1.522 1.933 0.151
C -3.054 -0.775 -2.977 0.075 0.160 0.116 -2.004 -21.173 -1.627 1.863
C -2.117 -1.432 -2.149 -0.018 0.004 0.154 -1.094 0.470 -2.221 0.160
H 2.206 2.214 1.292 -0.058 -0.073 0.010 0.943 0.191 -0.312 0.036
H 3.368 3.418 2.048 0.023 0.000 -0.077 -0.520 -1.177 0.047 0.008
H 4.021 1.824 1.568 0.054 -0.034 0.025 -0.753 0.192 -0.248 0.027
H 3.302 -0.051 2.570 -0.017 0.034 -0.121 0.787 -0.600 0.411 0.042
H 2.483 0.185 4.203 0.025 0.060 -0.022 0.571 -0.687 1.445 0.029
H 0.289 0.686 2.922 -0.027 0.085 0.010 2.053 -1.393 -0.455 0.089
H 2.069 -0.870 1.085 0.043 0.183 0.094 1.449 -1.383 -1.257 0.154
H -0.954 -0.572 1.216 0.077 -0.077 0.109 -3.472 1.579 1.213 0.128
H -1.278 -2.885 0.067 0.009 -0.140 -0.051 -3.383 -1.438 -0.102 -0.088
H 0.497 -2.952 0.279 -0.019 0.054 0.101 2.055 -1.717 0.496 0.041
H 0.851 -0.960 -1.164 -0.023 0.051 0.084 3.152 0.222 -1.383 0.089
H -0.707 1.430 -1.357 0.036 -0.040 -0.122 6.354 5.566 4.548 0.274
H -2.652 2.322 -2.723 -0.071 -0.058 -0.072 -0.563 2.815 -0.474 0.045
H -3.828 -1.565 -3.716 -0.018 0.022 -0.096 2.168 2.287 2.368 0.108
H -1.950 -2.494 -2.136 0.018 0.011 0.077 -0.252 -0.010 0.148 -0.003

Sum of the work: 6.887 eV. Energy above the relaxed shape: 6.884 eV